Bond dissociation enthalpy by substituent (computed, isolated molecules, 298.15 K, ±0.02 eV)

substituent: molecule | product | bond dissociation enthalpy (eV)
- cyclopropyl: BrCOc1cccc(C2CC2)c1 | BrCOc1cc[c]c(C2CC2)c1 + [H] | 4.908
- aminomethyl: NCc1cccc(OCBr)c1 | NCc1[c]ccc(OCBr)c1 + [H] | 4.926
- mercapto: Sc1cccc(OCBr)c1 | Sc1[c]ccc(OCBr)c1 + [H] | 4.939
- amino: Nc1cccc(OCBr)c1 | Nc1[c]ccc(OCBr)c1 + [H] | 4.954
- methylsulfonyl: CS(=O)(=O)c1cccc(OCBr)c1 | CS(=O)(=O)c1[c]ccc(OCBr)c1 + [H] | 5.015

- acetoxy: CC(=O)OCC#CCS | CC(=O)OCC#C[CH]S + [H] | 3.597
- hydroxy: OCC#CCS | OCC#C[CH]S + [H] | 3.606
- benzyl: SCC#CCCc1ccccc1 | S[CH]C#CCCc1ccccc1 + [H] | 3.610
- methyl: CCC#CCS | CCC#C[CH]S + [H] | 3.617
- tert-butyl: CC(C)(C)CC#CCS | CC(C)(C)CC#C[CH]S + [H] | 3.643

- methoxycarbonyl: COC(=O)CC(C)P(C)(C)=O | COC(=O)C[C](C)P(C)(C)=O + [H] | 4.104
- H: CC(C)P(C)(C)=O | C[C](C)P(C)(C)=O + [H] | 4.111
- vinyl: C=CCC(C)P(C)(C)=O | C=CC[C](C)P(C)(C)=O + [H] | 4.112
- hydroxy: CC(CO)P(C)(C)=O | C[C](CO)P(C)(C)=O + [H] | 4.186
- acetoxy: CC(=O)OCC(C)P(C)(C)=O | C[C](COC(C)=O)P(C)(C)=O + [H] | 4.204